## Conformers (calculated, isolated molecules, atoms numbered as in the SMILES, hydrogens last, from a machine-learned potential, ±0.4 kJ/mol)

### OC[C@H](S)Cc1ccc(F)cc1

conformer,shape,energy above the lowest (kJ/mol)
1,H13-O1-C2-C3 -55°; O1-C2-C3-S4 63°; C2-C3-S4-H17 62°; C2-C3-C5-C6 -62°; C3-C5-C6-C7 -84°,0.0
2,H13-O1-C2-C3 52°; O1-C2-C3-S4 -58°; C2-C3-S4-H17 -69°; C2-C3-C5-C6 -63°; C3-C5-C6-C7 -71°,1.9
3,H13-O1-C2-C3 170°; O1-C2-C3-S4 -177°; C2-C3-S4-H17 -66°; C2-C3-C5-C6 60°; C3-C5-C6-C7 93°,2.6
4,H13-O1-C2-C3 51°; O1-C2-C3-S4 -57°; C2-C3-S4-H17 -65°; C2-C3-C5-C6 -171°; C3-C5-C6-C7 -106°,3.7
5,H13-O1-C2-C3 -170°; O1-C2-C3-S4 68°; C2-C3-S4-H17 -56°; C2-C3-C5-C6 -59°; C3-C5-C6-C7 100°,4.6

### OC[C@H](S)Cc1cccs1

conformer,shape,energy above the lowest (kJ/mol)
1,H11-O1-C2-C3 -71°; O1-C2-C3-S4 62°; C2-C3-S4-H15 -82°; C2-C3-C5-C6 -62°; C3-C5-C6-C7 98°,0.0
2,H11-O1-C2-C3 -55°; O1-C2-C3-S4 62°; C2-C3-S4-H15 62°; C2-C3-C5-C6 -62°; C3-C5-C6-C7 -77°,1.7
3,H11-O1-C2-C3 173°; O1-C2-C3-S4 -177°; C2-C3-S4-H15 -68°; C2-C3-C5-C6 57°; C3-C5-C6-C7 -87°,1.9
4,H11-O1-C2-C3 76°; O1-C2-C3-S4 -179°; C2-C3-S4-H15 -68°; C2-C3-C5-C6 58°; C3-C5-C6-C7 -83°,2.3
5,H11-O1-C2-C3 51°; O1-C2-C3-S4 -57°; C2-C3-S4-H15 -67°; C2-C3-C5-C6 -176°; C3-C5-C6-C7 -112°,2.5

### OC[C@H]([SiH3])CBr

conformer,shape,energy above the lowest (kJ/mol)
1,H7-O1-C2-C3 172°; O1-C2-C3-Si4 54°; C2-C3-C5-Br6 -65°,0.0
2,H7-O1-C2-C3 -59°; O1-C2-C3-Si4 -152°; C2-C3-C5-Br6 -61°,5.1
3,H7-O1-C2-C3 65°; O1-C2-C3-Si4 38°; C2-C3-C5-Br6 61°,5.4
4,H7-O1-C2-C3 69°; O1-C2-C3-Si4 -179°; C2-C3-C5-Br6 -177°,8.2
5,H7-O1-C2-C3 42°; O1-C2-C3-Si4 169°; C2-C3-C5-Br6 -85°,13.2